Computed bonds broken and formed (gas phase, 298.15 K, bond dissociation enthalpies in kcal/mol, from a machine-learned potential, ±0.6 kcal/mol)

O=CCC(CC1CCC1)c1ccco1 + N → NC1CCC1 + CC(CC=O)c1ccco1: ΔH 7.5 kcal/mol
  broken: C-C in O=CCC(CC1CCC1)c1ccco1 91.6, N-H in N 107.2
  formed: C-N in NC1CCC1 88.5, C-H in CC(CC=O)c1ccco1 102.8